Enthalpies of homolysis (computed, isolated molecules, 298.15 K, machine-learned potential, ±0.5 kcal/mol)

O=C(C=CCCO)CC1CCC1

{"bond": "C-C", "radicals_formed": "[CH2]C=CC(=O)CC1CCC1 + [CH2]O", "enthalpy_of_homolysis_kcal_per_mol": 70.1}
{"bond": "C-C", "radicals_formed": "O=[C]C=CCCO + [CH2]C1CCC1", "enthalpy_of_homolysis_kcal_per_mol": 83.1}
{"bond": "C-C", "radicals_formed": "[CH2]C(=O)C=CCCO + [CH]1CCC1", "enthalpy_of_homolysis_kcal_per_mol": 84.8}
{"bond": "C-H", "radicals_formed": "O=C(C=C[CH]CO)CC1CCC1 + [H] (hydrogen atom)", "enthalpy_of_homolysis_kcal_per_mol": 85.4}
{"bond": "C-H", "radicals_formed": "O=C([CH]C1CCC1)C=CCCO + [H] (hydrogen atom)", "enthalpy_of_homolysis_kcal_per_mol": 90.3}
{"bond": "C-H", "radicals_formed": "O=C(C=CC[CH]O)CC1CCC1 + [H] (hydrogen atom)", "enthalpy_of_homolysis_kcal_per_mol": 92.4}
{"bond": "C-O", "radicals_formed": "[CH2]CC=CC(=O)CC1CCC1 + [OH] (hydroxyl radical)", "enthalpy_of_homolysis_kcal_per_mol": 95.2}
{"bond": "C-C", "radicals_formed": "O=[C]CC1CCC1 + [CH]=CCCO", "enthalpy_of_homolysis_kcal_per_mol": 96.4}
{"bond": "C-H", "radicals_formed": "O=C(C=CCCO)C[C]1CCC1 + [H] (hydrogen atom)", "enthalpy_of_homolysis_kcal_per_mol": 98.7}
{"bond": "C-H", "radicals_formed": "O=C(C=CCCO)CC1C[CH]C1 + [H] (hydrogen atom)", "enthalpy_of_homolysis_kcal_per_mol": 100.0}
{"bond": "C-H", "radicals_formed": "O=C(C=CCCO)CC1[CH]CC1 + [H] (hydrogen atom)", "enthalpy_of_homolysis_kcal_per_mol": 100.3}
{"bond": "C-C", "radicals_formed": "[CH]=CC(=O)CC1CCC1 + [CH2]CO", "enthalpy_of_homolysis_kcal_per_mol": 102.1}
{"bond": "O-H", "radicals_formed": "[O]CCC=CC(=O)CC1CCC1 + [H] (hydrogen atom)", "enthalpy_of_homolysis_kcal_per_mol": 105.8}
{"bond": "C-H", "radicals_formed": "O=C(C=[C]CCO)CC1CCC1 + [H] (hydrogen atom)", "enthalpy_of_homolysis_kcal_per_mol": 106.5}
{"bond": "C-H", "radicals_formed": "O=C([C]=CCCO)CC1CCC1 + [H] (hydrogen atom)", "enthalpy_of_homolysis_kcal_per_mol": 108.8}

O=C(C=CCCO)CCl

{"bond": "C-C", "radicals_formed": "[CH2]C=CC(=O)CCl + [CH2]O", "enthalpy_of_homolysis_kcal_per_mol": 69.3}
{"bond": "C-Cl", "radicals_formed": "[CH2]C(=O)C=CCCO + [Cl] (chlorine atom)", "enthalpy_of_homolysis_kcal_per_mol": 75.3}
{"bond": "C-C", "radicals_formed": "O=[C]C=CCCO + [CH2]Cl", "enthalpy_of_homolysis_kcal_per_mol": 79.2}
{"bond": "C-H", "radicals_formed": "O=C(C=C[CH]CO)CCl + [H] (hydrogen atom)", "enthalpy_of_homolysis_kcal_per_mol": 84.3}
{"bond": "C-H", "radicals_formed": "O=C([CH]Cl)C=CCCO + [H] (hydrogen atom)", "enthalpy_of_homolysis_kcal_per_mol": 89.2}
{"bond": "C-H", "radicals_formed": "O=C(C=CC[CH]O)CCl + [H] (hydrogen atom)", "enthalpy_of_homolysis_kcal_per_mol": 92.7}
{"bond": "C-O", "radicals_formed": "[CH2]CC=CC(=O)CCl + [OH] (hydroxyl radical)", "enthalpy_of_homolysis_kcal_per_mol": 94.8}
{"bond": "C-C", "radicals_formed": "O=[C]CCl + [CH]=CCCO", "enthalpy_of_homolysis_kcal_per_mol": 96.3}
{"bond": "C-C", "radicals_formed": "[CH]=CC(=O)CCl + [CH2]CO", "enthalpy_of_homolysis_kcal_per_mol": 102.9}
{"bond": "O-H", "radicals_formed": "[O]CCC=CC(=O)CCl + [H] (hydrogen atom)", "enthalpy_of_homolysis_kcal_per_mol": 106.1}
{"bond": "C-H", "radicals_formed": "O=C(C=[C]CCO)CCl + [H] (hydrogen atom)", "enthalpy_of_homolysis_kcal_per_mol": 107.0}
{"bond": "C-H", "radicals_formed": "O=C([C]=CCCO)CCl + [H] (hydrogen atom)", "enthalpy_of_homolysis_kcal_per_mol": 108.8}

O=C(C=CCCO)CF

{"bond": "C-C", "radicals_formed": "[CH2]C=CC(=O)CF + [CH2]O", "enthalpy_of_homolysis_kcal_per_mol": 68.9}
{"bond": "C-C", "radicals_formed": "O=[C]C=CCCO + [CH2]F", "enthalpy_of_homolysis_kcal_per_mol": 82.5}
{"bond": "C-H", "radicals_formed": "O=C(C=C[CH]CO)CF + [H] (hydrogen atom)", "enthalpy_of_homolysis_kcal_per_mol": 83.4}
{"bond": "C-H", "radicals_formed": "O=C([CH]F)C=CCCO + [H] (hydrogen atom)", "enthalpy_of_homolysis_kcal_per_mol": 90.4}
{"bond": "C-H", "radicals_formed": "O=C(C=CC[CH]O)CF + [H] (hydrogen atom)", "enthalpy_of_homolysis_kcal_per_mol": 92.5}
{"bond": "C-O", "radicals_formed": "[CH2]CC=CC(=O)CF + [OH] (hydroxyl radical)", "enthalpy_of_homolysis_kcal_per_mol": 94.8}
{"bond": "C-C", "radicals_formed": "O=[C]CF + [CH]=CCCO", "enthalpy_of_homolysis_kcal_per_mol": 97.5}
{"bond": "C-C", "radicals_formed": "[CH]=CC(=O)CF + [CH2]CO", "enthalpy_of_homolysis_kcal_per_mol": 103.4}
{"bond": "C-F", "radicals_formed": "[CH2]C(=O)C=CCCO + [F] (fluorine atom)", "enthalpy_of_homolysis_kcal_per_mol": 103.4}
{"bond": "O-H", "radicals_formed": "[O]CCC=CC(=O)CF + [H] (hydrogen atom)", "enthalpy_of_homolysis_kcal_per_mol": 105.9}
{"bond": "C-H", "radicals_formed": "O=C(C=[C]CCO)CF + [H] (hydrogen atom)", "enthalpy_of_homolysis_kcal_per_mol": 106.8}
{"bond": "C-H", "radicals_formed": "O=C([C]=CCCO)CF + [H] (hydrogen atom)", "enthalpy_of_homolysis_kcal_per_mol": 108.3}